Computed conformers (gas phase, atoms numbered as in the SMILES, hydrogens last, ±0.4 kJ/mol):

N#CC/C=C/C=C/Cc1ccccc1:

conformer,shape,relative energy (kJ/mol)
1,C2-C3-C4-C5 0°; C4-C5-C6-C7 180°; C6-C7-C8-C9 0°; C7-C8-C9-C10 89°,0.0
2,C2-C3-C4-C5 -1°; C4-C5-C6-C7 -180°; C6-C7-C8-C9 118°; C7-C8-C9-C10 -58°,1.5
3,C2-C3-C4-C5 -1°; C4-C5-C6-C7 179°; C6-C7-C8-C9 -123°; C7-C8-C9-C10 72°,1.9
4,C2-C3-C4-C5 -121°; C4-C5-C6-C7 -179°; C6-C7-C8-C9 -119°; C7-C8-C9-C10 58°,4.2
5,C2-C3-C4-C5 -123°; C4-C5-C6-C7 180°; C6-C7-C8-C9 121°; C7-C8-C9-C10 -76°,4.6

N#CC/C=C\C=C/Cc1ccccc1:

conformer,shape,relative energy (kJ/mol)
1,C2-C3-C4-C5 123°; C4-C5-C6-C7 179°; C6-C7-C8-C9 113°; C7-C8-C9-C10 -58°,0.0
2,C2-C3-C4-C5 -123°; C4-C5-C6-C7 178°; C6-C7-C8-C9 -110°; C7-C8-C9-C10 -120°,0.0
3,C2-C3-C4-C5 -127°; C4-C5-C6-C7 -180°; C6-C7-C8-C9 111°; C7-C8-C9-C10 -58°,0.2
4,C2-C3-C4-C5 -128°; C4-C5-C6-C7 -179°; C6-C7-C8-C9 119°; C7-C8-C9-C10 109°,0.5

C[C@@H]1CCN(O)C(=O)C1:

conformer,shape,relative energy (kJ/mol)
1,C4-N5-O6-H18 159°; hydrogen bond O6-H···O8 1.90 Å,0.0
2,C4-N5-O6-H18 150°; hydrogen bond O6-H···O8 1.94 Å,21.7
3,C4-N5-O6-H18 -151°; hydrogen bond O6-H···O8 1.94 Å,23.4
4,C4-N5-O6-H18 151°; hydrogen bond O6-H···O8 1.95 Å,23.6

CC[Si](C)(C)c1ncncc1C(=O)Nc1nsnc1/C=N/O:

conformer,shape,relative energy (kJ/mol)
1,C1-C2-Si3-C4 -164°; C2-Si3-C6-N7 136°; C10-C11-C12-O13 144°; C11-C12-N14-C15 -180°; C12-N14-C15-N16 -7°; hydrogen bond N14-H···N21 2.01 Å,0.0
2,C1-C2-Si3-C4 -64°; C2-Si3-C6-N7 50°; C10-C11-C12-O13 87°; C11-C12-N14-C15 -5°; C12-N14-C15-N16 24°; hydrogen bond N14-H···N21 2.06 Å,2.5
3,C1-C2-Si3-C4 71°; C2-Si3-C6-N7 94°; C10-C11-C12-O13 52°; C11-C12-N14-C15 -179°; C12-N14-C15-N16 20°; hydrogen bond N14-H···N21 2.05 Å,2.9
4,C1-C2-Si3-C4 65°; C2-Si3-C6-N7 24°; C10-C11-C12-O13 121°; C11-C12-N14-C15 -23°; C12-N14-C15-N16 1°; hydrogen bond N14-H···N21 2.06 Å,4.0
5,C1-C2-Si3-C4 -164°; C2-Si3-C6-N7 -21°; C10-C11-C12-O13 -120°; C11-C12-N14-C15 23°; C12-N14-C15-N16 -3°; hydrogen bond N14-H···N21 2.06 Å,4.5

C[S@@](=O)C(=O)CC(=O)c1ccc(Cl)cc1:

conformer,shape,relative energy (kJ/mol)
1,C1-S2-C4-O5 62°; S2-C4-C6-C7 70°; C4-C6-C7-O8 25°; C6-C7-C9-C10 -7°,0.0
2,C1-S2-C4-O5 64°; S2-C4-C6-C7 66°; C4-C6-C7-O8 38°; C6-C7-C9-C10 29°,0.2
3,C1-S2-C4-O5 48°; S2-C4-C6-C7 134°; C4-C6-C7-O8 112°; C6-C7-C9-C10 -11°,3.0
4,C1-S2-C4-O5 57°; S2-C4-C6-C7 -66°; C4-C6-C7-O8 -12°; C6-C7-C9-C10 -177°,4.4
5,C1-S2-C4-O5 58°; S2-C4-C6-C7 -69°; C4-C6-C7-O8 -7°; C6-C7-C9-C10 179°,4.5

CSc1c(S(N)(=O)=O)cnn1C(C)=O:

conformer,shape,relative energy (kJ/mol)
1,C1-S2-C3-C4 -102°; C3-C4-S5-N6 -61°; C4-S5-N6-H18 -67°; N10-N11-C12-C13 -16°,0.0
2,C1-S2-C3-C4 108°; C3-C4-S5-N6 64°; C4-S5-N6-H18 125°; N10-N11-C12-C13 13°,4.2
3,C1-S2-C3-C4 -116°; C3-C4-S5-N6 57°; C4-S5-N6-H18 120°; N10-N11-C12-C13 -7°,5.9
4,C1-S2-C3-C4 -109°; C3-C4-S5-N6 174°; C4-S5-N6-H18 120°; N10-N11-C12-C13 -14°,12.5